Tautomers (calculated, isolated molecules, 298.15 K, ±0.5 kcal/mol)

tautomer A                tautomer B                 ΔH (A to B) (kcal/mol)  ΔG (A to B) (kcal/mol)
COC(=O)C=NC(=O)C[SiH3]    COC(=O)C=NC(O)=C[SiH3]     11.8                    11.1
COC(=O)C=NC(C)=O          C=C(O)N=CC(=O)OC           14.2                    14.7
COC(=O)CC(=O)N=CC=O       COC(=O)C=C(O)N=CC=O        -0.2                    1.2
COC(=O)CC(=O)N=CC=O       COC(O)=CC(=O)N=CC=O        6.9                     8.1
COC(=O)CC(=O)N=C[SiH3]    COC(O)=CC(=O)N=C[SiH3]     7.8                     7.9
COC(=O)CC(=O)N=C[SiH3]    COC(=O)C=C(O)N=C[SiH3]     1.1                     1.2
COC=NC(=O)Cc1ccc(C#N)cc1  COC=NC(O)=Cc1ccc(C#N)cc1   11.3                    11.6
COC=NC(C)=O               C=C(O)N=COC                15.9                    16.6
COCC(=O)N=Cc1ccc(N)cc1    COC=C(O)NC=C1C=CC(=N)C=C1  33.3                    33.1
COCC(=O)N=Cc1ccc(N)cc1    COC=C(O)N=Cc1ccc(N)cc1     9.3                     9.1
COCC(=O)N=Cc1ccc(N)cc1    COCC(O)=NC=C1C=CC(=N)C=C1  21.6                    21.4
COCC(=O)N=Cc1ccc(N)cc1    COC=C(O)N=CC1=CCC(=N)C=C1  35.3                    34.7
COCCC(=O)N=CB(O)O         COCC=C(O)N=CB(O)O          14.4                    13.9